## Conformers, calculated (isolated molecules, atoms numbered as in the SMILES, hydrogens last, machine-learned potential, ±0.4 kJ/mol)

### CCc1nccc(C[C@@]2([Si](C)(C)C)CNCS2)n1

conformer  shape                                                                        ΔE (kJ/mol)
1          C1-C2-C3-N4 95°; C6-C7-C8-C9 -92°; C7-C8-C9-Si10 -175°; C8-C9-Si10-C11 178°  0.00
2          C1-C2-C3-N4 -96°; C6-C7-C8-C9 79°; C7-C8-C9-Si10 53°; C8-C9-Si10-C11 166°    2.67
3          C1-C2-C3-N4 95°; C6-C7-C8-C9 79°; C7-C8-C9-Si10 53°; C8-C9-Si10-C11 167°     4.55
4          C1-C2-C3-N4 109°; C6-C7-C8-C9 82°; C7-C8-C9-Si10 55°; C8-C9-Si10-C11 167°    4.78
5          C1-C2-C3-N4 -32°; C6-C7-C8-C9 79°; C7-C8-C9-Si10 55°; C8-C9-Si10-C11 49°     6.47

### CCc1nccc(S(=O)(=O)[C@@]23CCC[C@@H]2C3)c1NC

conformer  shape                                                                                                            ΔE (kJ/mol)
1          C1-C2-C3-N4 -113°; C6-C7-S8-O9 -19°; C7-S8-C11-C12 -63°; C7-C17-N18-C19 -142°; hydrogen bond N18-H···O10 1.91 Å  0.00
2          C1-C2-C3-N4 113°; C6-C7-S8-O9 24°; C7-S8-C11-C12 -61°; C7-C17-N18-C19 141°; hydrogen bond N18-H···O10 1.89 Å     0.02
3          C1-C2-C3-N4 20°; C6-C7-S8-O9 23°; C7-S8-C11-C12 70°; C7-C17-N18-C19 132°; hydrogen bond N18-H···O10 1.92 Å       0.98
4          C1-C2-C3-N4 20°; C6-C7-S8-O9 24°; C7-S8-C11-C12 73°; C7-C17-N18-C19 132°; hydrogen bond N18-H···O10 1.91 Å       1.03
5          C1-C2-C3-N4 77°; C6-C7-S8-O9 27°; C7-S8-C11-C12 -60°; C7-C17-N18-C19 -128°; hydrogen bond N18-H···O10 1.92 Å     2.58

### CCc1nccc2c1[C@@H](NN)[C@@]2(C=O)C(C)(C)C

conformer  shape                                                                                                   ΔE (kJ/mol)
1          C1-C2-C3-N4 -67°; C8-C9-N10-N11 -153°; C9-N10-N11-H28 32°; C9-C12-C13-O14 37°; C9-C12-C15-C16 -64°      0.00
2          C1-C2-C3-N4 79°; C8-C9-N10-N11 -159°; C9-N10-N11-H28 -158°; C9-C12-C13-O14 -116°; C9-C12-C15-C16 54°    3.29
3          C1-C2-C3-N4 -106°; C8-C9-N10-N11 -92°; C9-N10-N11-H28 -154°; C9-C12-C13-O14 -123°; C9-C12-C15-C16 50°   4.74
4          C1-C2-C3-N4 -64°; C8-C9-N10-N11 -158°; C9-N10-N11-H28 -158°; C9-C12-C13-O14 -114°; C9-C12-C15-C16 173°  4.80
5          C1-C2-C3-N4 84°; C8-C9-N10-N11 -162°; C9-N10-N11-H28 156°; C9-C12-C13-O14 47°; C9-C12-C15-C16 -63°      6.58

### CCc1ncccc1/N=N/[C@@]1(C(C)(C)CCl)C[C@H](F)CCC[C@@H]1N

conformer  shape                                                                                                   ΔE (kJ/mol)
1          C1-C2-C3-N4 87°; C7-C8-N9-N10 -23°; N9-N10-C11-C12 -103°; N10-C11-C12-C13 -37°; C11-C12-C15-Cl16 -176°  0.00
2          C1-C2-C3-N4 -86°; C7-C8-N9-N10 18°; N9-N10-C11-C12 -100°; N10-C11-C12-C13 82°; C11-C12-C15-Cl16 -176°   2.63
3          C1-C2-C3-N4 -5°; C7-C8-N9-N10 -29°; N9-N10-C11-C12 117°; N10-C11-C12-C13 -170°; C11-C12-C15-Cl16 -177°  2.96
4          C1-C2-C3-N4 90°; C7-C8-N9-N10 15°; N9-N10-C11-C12 85°; N10-C11-C12-C13 34°; C11-C12-C15-Cl16 172°       6.52
5          C1-C2-C3-N4 1°; C7-C8-N9-N10 16°; N9-N10-C11-C12 83°; N10-C11-C12-C13 34°; C11-C12-C15-Cl16 172°        10.69

### CCc1ncccc1/N=N/[C@@]1(C(C)(C)CCl)C[C@H](F)CCC[C@H]1N

conformer  shape                                                                                                                                    ΔE (kJ/mol)
1          C1-C2-C3-N4 96°; C7-C8-N9-N10 -21°; N9-N10-C11-C12 121°; N10-C11-C12-C13 -168°; C11-C12-C15-Cl16 -173°; hydrogen bond N24-H···N9 2.29 Å  0.00
2          C1-C2-C3-N4 -94°; C7-C8-N9-N10 -21°; N9-N10-C11-C12 104°; N10-C11-C12-C13 73°; C11-C12-C15-Cl16 -61°                                     0.31
3          C1-C2-C3-N4 -94°; C7-C8-N9-N10 -18°; N9-N10-C11-C12 -99°; N10-C11-C12-C13 84°; C11-C12-C15-Cl16 -172°                                    1.89
4          C1-C2-C3-N4 9°; C7-C8-N9-N10 34°; N9-N10-C11-C12 -95°; N10-C11-C12-C13 -156°; C11-C12-C15-Cl16 76°                                       6.91
5          C1-C2-C3-N4 97°; C7-C8-N9-N10 -22°; N9-N10-C11-C12 -113°; N10-C11-C12-C13 55°; C11-C12-C15-Cl16 171°                                     11.00

### CCc1nccn1CB(O)O

conformer  shape                                                                                         ΔE (kJ/mol)
1          C1-C2-C3-N4 1°; C6-N7-C8-B9 -91°; N7-C8-B9-O10 6°; C8-B9-O10-H21 0°; C8-B9-O11-H22 -179°      0.00
2          C1-C2-C3-N4 -1°; C6-N7-C8-B9 -84°; N7-C8-B9-O10 4°; C8-B9-O10-H21 1°; C8-B9-O11-H22 -179°     0.03
3          C1-C2-C3-N4 -99°; C6-N7-C8-B9 70°; N7-C8-B9-O10 180°; C8-B9-O10-H21 1°; C8-B9-O11-H22 -2°     12.07
4          C1-C2-C3-N4 96°; C6-N7-C8-B9 88°; N7-C8-B9-O10 176°; C8-B9-O10-H21 -1°; C8-B9-O11-H22 -1°     13.04
5          C1-C2-C3-N4 94°; C6-N7-C8-B9 99°; N7-C8-B9-O10 176°; C8-B9-O10-H21 179°; C8-B9-O11-H22 -179°  22.90